# Calculated bond lengths and angles (gas phase, atoms numbered as in the SMILES, hydrogens last)

## COc1ccc(CC(=O)CCCO)cc1

| bond | length (Å) |
| --- | --- |
| C1-O2 | 1.415 |
| O2-C3 | 1.358 |
| C3:C4 | 1.398 |
| C4:C5 | 1.382 |
| C5:C6 | 1.400 |
| C6-C7 | 1.508 |
| C7-C8 | 1.515 |
| C8=O9 | 1.217 |
| C8-C10 | 1.511 |
| C10-C11 | 1.539 |
| C11-C12 | 1.523 |
| C12-O13 | 1.415 |
| C6:C14 | 1.387 |
| C14:C15 | 1.396 |
| C15:C3 | 1.391 |
| C1-H16 | 1.084 |
| C1-H17 | 1.091 |
| C1-H18 | 1.091 |
| C4-H19 | 1.080 |
| C5-H20 | 1.083 |
| C7-H21 | 1.088 |
| C7-H22 | 1.091 |
| C10-H23 | 1.089 |
| C10-H24 | 1.090 |
| C11-H25 | 1.091 |
| C11-H26 | 1.092 |
| C12-H27 | 1.094 |
| C12-H28 | 1.089 |
| O13-H29 | 0.964 |
| C14-H30 | 1.083 |
| C15-H31 | 1.079 |

| angle | value (degrees) |
| --- | --- |
| C1-O2-C3 | 116.9 |
| O2-C3-C4 | 115.7 |
| O2-C3-C15 | 124.5 |
| C4-C3-C15 | 119.7 |
| C3-C4-C5 | 120.0 |
| C4-C5-C6 | 121.1 |
| C5-C6-C7 | 119.7 |
| C5-C6-C14 | 118.3 |
| C7-C6-C14 | 121.9 |
| C6-C7-C8 | 109.2 |
| C7-C8-O9 | 121.0 |
| C7-C8-C10 | 118.1 |
| O9-C8-C10 | 120.8 |
| C8-C10-C11 | 112.7 |

## COc1ccc(CC(=O)CCl)cc1

| bond | length (Å) |
| --- | --- |
| C1-O2 | 1.414 |
| O2-C3 | 1.358 |
| C3:C4 | 1.391 |
| C4:C5 | 1.396 |
| C5:C6 | 1.387 |
| C6-C7 | 1.509 |
| C7-C8 | 1.513 |
| C8=O9 | 1.209 |
| C8-C10 | 1.520 |
| C10-Cl11 | 1.783 |
| C6:C12 | 1.400 |
| C12:C13 | 1.382 |
| C13:C3 | 1.398 |
| C1-H14 | 1.091 |
| C1-H15 | 1.091 |
| C1-H16 | 1.085 |
| C4-H17 | 1.079 |
| C5-H18 | 1.082 |
| C7-H19 | 1.088 |
| C7-H20 | 1.089 |
| C10-H21 | 1.088 |
| C10-H22 | 1.084 |
| C12-H23 | 1.083 |
| C13-H24 | 1.080 |

| angle | value (degrees) |
| --- | --- |
| C1-O2-C3 | 116.9 |
| O2-C3-C4 | 124.5 |
| O2-C3-C13 | 115.7 |
| C4-C3-C13 | 119.8 |
| C3-C4-C5 | 119.5 |
| C4-C5-C6 | 121.4 |
| C5-C6-C7 | 121.7 |
| C5-C6-C12 | 118.3 |
| C7-C6-C12 | 119.9 |
| C6-C7-C8 | 109.7 |
| C7-C8-O9 | 122.7 |
| C7-C8-C10 | 118.1 |
| O9-C8-C10 | 119.1 |
| C8-C10-Cl11 | 112.1 |

## COc1ccc(CC(=O)COC(F)(F)F)cc1

| bond | length (Å) |
| --- | --- |
| C1-O2 | 1.415 |
| O2-C3 | 1.358 |
| C3:C4 | 1.397 |
| C4:C5 | 1.382 |
| C5:C6 | 1.399 |
| C6-C7 | 1.511 |
| C7-C8 | 1.510 |
| C8=O9 | 1.209 |
| C8-C10 | 1.519 |
| C10-O11 | 1.432 |
| O11-C12 | 1.339 |
| C12-F13 | 1.321 |
| C12-F14 | 1.337 |
| C12-F15 | 1.336 |
| C6:C16 | 1.387 |
| C16:C17 | 1.395 |
| C17:C3 | 1.391 |
| C1-H18 | 1.091 |
| C1-H19 | 1.084 |
| C1-H20 | 1.091 |
| C4-H21 | 1.080 |
| C5-H22 | 1.083 |
| C7-H23 | 1.089 |
| C7-H24 | 1.088 |
| C10-H25 | 1.087 |
| C10-H26 | 1.091 |
| C16-H27 | 1.082 |
| C17-H28 | 1.079 |

| angle | value (degrees) |
| --- | --- |
| C1-O2-C3 | 116.9 |
| O2-C3-C4 | 115.7 |
| O2-C3-C17 | 124.5 |
| C4-C3-C17 | 119.8 |
| C3-C4-C5 | 120.0 |
| C4-C5-C6 | 121.0 |
| C5-C6-C7 | 119.8 |
| C5-C6-C16 | 118.4 |
| C7-C6-C16 | 121.8 |
| C6-C7-C8 | 109.1 |
| C7-C8-O9 | 123.3 |
| C7-C8-C10 | 118.0 |
| O9-C8-C10 | 118.5 |
| C8-C10-O11 | 109.0 |